Tautomeric equilibria, calculated (isolated molecules, 298.15 K, from a machine-learned potential, ±0.018 eV)

| tautomer A | tautomer B | ΔH (A to B) (eV) | ΔG (A to B) (eV) |
| --- | --- | --- | --- |
| O=CCN=CCC(=O)O | O=CCN=CC=C(O)O | 0.302 | 0.354 |
| O=CCN=CCC(=O)O | O=C(O)C=CNC=CO | 0.017 | 0.063 |
| O=CCN=CCC(=O)O | OC=CN=CC=C(O)O | 0.363 | 0.445 |
| O=CCN=CCC(=O)O | O=C(O)CC=NC=CO | -0.013 | 0.030 |
| CCNC(=O)NCS | CCN=C(O)NCS | 0.734 | 0.737 |
| CCNC(=O)NCS | CCNC(O)=NCS | 0.684 | 0.689 |
| O=C(O)CCC(O)CF | OC(O)=CCC(O)CF | 1.046 | 1.064 |